**Geometry, calculated (gas phase, Å, at the energy minimum)**

28
C12H11F3O2
H -0.8172 2.7960 -3.5157
F -0.2309 -4.0066 -0.4565
C -0.1045 2.2091 -1.5792
C -0.4059 3.2538 -2.6154
C -1.2202 -2.1696 1.7125
H -1.1354 3.9727 -2.2475
C 1.1401 1.5853 -1.5305
O -1.1576 -1.2304 2.6855
H -2.0419 2.2942 -0.6637
F 1.3104 -2.5884 -0.9556
C 0.1468 -2.2488 1.0442
C -0.8057 0.8350 0.2923
H -1.5814 0.5590 0.9947
C 0.4402 0.2074 0.3316
H 0.7260 -1.0937 3.5095
O -2.2018 -2.8023 1.4775
C 0.1457 -0.6224 2.7162
C 1.4081 0.5978 -0.5903
H 2.3812 0.1240 -0.5743
C 0.7657 -0.8722 1.3371
H 0.7118 -3.0119 1.5863
H 1.9106 1.8761 -2.2326
H 1.8476 -0.9566 1.4197
H 0.4948 3.7942 -2.9006
H 0.0096 0.4320 2.9352
C 0.0989 -2.7164 -0.3915
C -1.0695 1.8196 -0.6511
F -0.7655 -2.0370 -1.1376
SMILES: Cc1ccc([C@H]2COC(=O)[C@H]2C(F)(F)F)cc1

30
C12H13NO3S
N -0.0279 -1.6331 1.7167
C -1.0760 0.8754 -0.3219
C 0.6678 -2.0896 0.4626
H -0.4292 -3.9355 0.3496
H 0.5509 -1.7490 -1.6170
O -2.9543 0.4403 1.1847
C 3.7997 3.1603 -1.2127
C 1.2755 0.6843 -0.8771
H -1.0116 -1.8145 -0.8260
H 4.7467 3.6053 -1.3917
C 0.0364 0.0850 -0.6492
H 1.0726 -4.0473 1.2854
H -2.8820 2.5353 0.9957
C -0.8902 2.2668 -0.1868
C -0.0029 -1.4230 -0.7349
H 0.4762 3.9159 -0.2830
H -2.4629 -0.1817 1.7318
H 1.1358 -3.9467 -0.4768
O 0.6422 -1.1275 2.5951
H -2.5287 -0.7164 -0.4740
H 1.6864 -1.7321 0.5890
C 2.7217 2.6579 -1.0078
C -2.4673 0.3184 -0.1454
C 0.6050 -3.6033 0.4088
O -1.2431 -1.8062 1.7706
H 2.1266 0.0725 -1.1475
H -3.1498 0.9041 -0.7613
C 1.4443 2.0610 -0.7671
C 0.3523 2.8490 -0.4027
S -2.2142 3.3744 0.1927
SMILES: C#Cc1cc(S)c(CO)c(C[C@H](C)[N+](=O)[O-])c1

20
C10H8O2
H -1.9630 2.4122 2.3864
O -3.5917 1.7490 0.4023
H 0.3665 1.6367 2.6550
C -1.5267 1.7438 1.6549
C 1.5731 -0.2165 0.6387
H 2.4590 -0.1698 1.2477
H 2.8380 -3.0663 -2.8105
H -3.8201 2.3344 1.1269
H -2.4024 0.1549 -1.2415
C -1.7983 0.4702 -0.4049
C 2.0959 -2.4398 -2.3409
O 0.1851 -0.7837 -1.0516
C 0.3153 0.4453 0.8512
C -2.3027 1.3287 0.5625
H 1.1289 -2.3521 -2.8141
C 2.3706 -1.7911 -1.2034
C -0.2192 1.3092 1.8080
C 1.4411 -0.9353 -0.5070
H 3.3425 -1.8847 -0.7375
C -0.4921 0.0548 -0.2222
SMILES: C=Cc1cc2ccc(O)cc2o1

52
C19H29NO3
H -5.2517 2.6682 1.7605
H 2.1989 1.5572 -3.3511
O -1.9711 0.8674 4.3645
H 3.9991 0.0421 -2.2027
H -3.5937 0.8852 5.6585
C -3.7895 1.8794 3.1003
C -1.3831 0.1377 -2.6159
C 3.5913 0.3785 -1.2445
O -0.2565 0.9637 -2.8635
H 2.8559 -2.5005 -1.5100
C -4.3239 2.1191 1.8400
H 3.0799 -2.1451 1.3698
O -1.7923 0.4882 -0.2593
H -2.6599 2.4000 5.5824
H -3.2915 0.2336 -1.6517
C -2.5019 0.9722 0.7958
C 3.0504 1.7966 -1.3803
C -2.5947 1.3112 5.5534
H 1.4512 2.8448 -2.4123
H 0.5116 -2.5237 -1.4290
C 3.2534 -4.0870 0.4703
H -0.1491 -1.2576 -0.4010
H -1.9576 0.1967 -3.5436
C -1.9500 0.7197 2.0458
N 3.0810 -1.9510 -0.6892
H 2.1434 -0.3113 0.1716
C -2.3116 0.7142 -1.5604
H 2.9846 -4.6392 1.3694
C -0.9830 -1.3196 -2.3915
H 1.5942 -2.7314 0.6358
C 2.5084 -0.6092 -0.8194
H -0.6851 -1.7278 -3.3598
H 4.4070 0.3349 -0.5225
C 1.3247 -0.5507 -1.7924
H 4.3385 -4.0549 0.3888
H -2.4242 1.7864 -1.7412
H -1.9665 0.9642 6.3665
C -2.5913 1.1697 3.1934
H -4.1441 1.8822 -0.2817
H -1.0229 0.1716 2.1276
H 2.7263 2.1569 -0.3991
H 1.6971 -0.8305 -2.7885
H -1.8535 -1.8856 -2.0539
H -4.3016 2.2403 3.9773
C 2.6839 -2.6829 0.5061
C 0.1791 -1.4838 -1.4156
C -3.7010 1.6764 0.6791
C 0.7967 0.8760 -1.9038
H 2.8652 -4.6373 -0.3884
H 3.8383 2.4710 -1.7168
C 1.8734 1.8416 -2.3469
H 0.4177 1.1824 -0.9211
SMILES: CCN[C@H]1CCC[C@H]2O[C@H](COc3cccc(OC)c3)CC[C@@H]21